Calculated positions (Å), a relaxed molecule. Atoms in the order of the SMILES, hydrogens last

CP(C)/C=C\c1ccc(C(F)(F)F)cc1

Positions:
C1 -2.241 1.043 -0.611
P2 -1.088 1.561 -1.948
C3 -2.285 1.704 -3.333
C4 -0.365 -0.043 -2.411
C5 0.349 -0.911 -1.673
C6 0.774 -0.786 -0.273
C7 1.025 0.450 0.335
C8 1.441 0.518 1.655
C9 1.612 -0.651 2.392
C10 2.012 -0.558 3.833
F11 0.958 -0.304 4.625
F12 2.565 -1.691 4.277
F13 2.894 0.426 4.043
C14 1.379 -1.887 1.803
C15 0.975 -1.948 0.477
H16 -2.848 0.193 -0.919
H17 -2.890 1.884 -0.371
H18 -1.683 0.778 0.285
H19 -1.743 1.866 -4.264
H20 -2.925 2.569 -3.162
H21 -2.907 0.814 -3.430
H22 -0.538 -0.328 -3.445
H23 0.645 -1.840 -2.149
H24 0.916 1.363 -0.236
H25 1.645 1.477 2.111
H26 1.523 -2.793 2.372
H27 0.804 -2.911 0.015

Bonds of each atom but hydrogen, with their lengths:
C1: P2 1.840, H16 1.089, H17 1.089, H18 1.088
P2: C1 1.840, C3 1.836, C4 1.819
C3: P2 1.836, H19 1.089, H20 1.090, H21 1.090
C4: P2 1.819, C5 1.345, H22 1.086
C5: C4 1.345, C6 1.468, H23 1.085
C6: C5 1.468, C7 1.400, C15 1.398
C7: C6 1.400, C8 1.386, H24 1.082
C8: C7 1.386, C9 1.392, H25 1.081
C9: C8 1.392, C10 1.498, C14 1.389
C10: C9 1.498, F11 1.343, F12 1.337, F13 1.338
F11: C10 1.343
F12: C10 1.337
F13: C10 1.338
C14: C9 1.389, C15 1.388, H26 1.080
C15: C6 1.398, C14 1.388, H27 1.082

Double bond: C4=C5
Aromatic bonds: C6:C7, C6:C15, C7:C8, C8:C9, C9:C14, C14:C15

C4=C5 Z: P2 and C6 on the same side